**Enthalpies of isomers (calculated, gas phase, 298.15 K)**

C9H12O (±0.5 kcal/mol)

isomer: ΔH relative to the lowest isomer listed (kcal/mol)
- CC[C@@H](O)c1ccccc1: 0.0
- C=C(C)/C=C/OCC#CC: 70.6
- C=C(/C=C/[C@@H]1CO1)C1CC1: 72.0
- C#CC[C@@H]1CC[C@H]1[C@H]1CO1: 85.0

C10H11N3O2 (±0.7 kcal/mol)

- N#C[C@@](N)(CCC(=O)O)c1ccncc1: 0.0
- N[C@@H]1CNc2c(ccc3nocc23)[C@@H]1O: 39.8
- CC(C)c1nc2ccc([N+](=O)[O-])cc2[nH]1: 49.0

C14H15F3N4O (±0.9 kcal/mol)

- CCc1nc(C)nc(N)c1Cc1cccnc1OC(F)(F)F: 0.0
- N#C[C@@H]1CN[C@@H]2NCO[C@H](Nc3ccc(C(F)(F)F)cc3)[C@@H]21: 35.7
- CCN(C)c1ccncc1[C@@H](Oc1cccnn1)C(F)(F)F: 60.9

C9H13FO2 (±0.2 kcal/mol)

- C=C[C@@H](CC(C)=O)O/C=C/CF: 0.0
- C=C[C@@H](CC(C)=O)O/C=C\CF: 0.2

C16H29N3Si (±0.3 kcal/mol)

- C[Si](C)(C)[C@@H](CC[C@H]1CCCCN1)Nc1cccnc1: 0.0
- C[Si](C)(C)[C@@H](CC[C@@H]1CCCCN1)Nc1cccnc1: 2.4

C10H14O (±0.2 kcal/mol)

- C=CC[C@@H]1C=CCC[C@H]1C=O: 0.0
- C=CC[C@@H]1C=CCC[C@@H]1C=O: 1.6

C6H14N2S (±0.19 kcal/mol)

- CS[C@@H]1CCC[C@H](N)N1: 0.0
- CS[C@@H]1CCC[C@@H](N)N1: 0.0

C6H5N5O (±0.2 kcal/mol)

- C(=C/c1nnc[nH]1)/c1conn1: 0.0
- C(=C\c1nnc[nH]1)/c1conn1: 1.6